Torsional energies, calculated (gas phase, the rest relaxed at each angle, atoms numbered as in the SMILES, hydrogens last, ±0.1 kcal/mol)

**C=CC(C)=S**

C1-C2-C3-C4 angle (degrees)	relative energy (kcal/mol)
-150	2.1
-120	4.1
-90	6.4
-60	4.5
-30	1.4
0	0.0
30	1.4
60	4.5
90	6.4
120	4.1
150	2.1
180	1.6

**COc1ccc[nH]1**

C1-O2-C3-C4 angle (degrees)	relative energy (kcal/mol)
-150	4.0
-120	3.4
-90	2.7
-60	2.2
-30	0.9
0	0.0
30	0.9
60	2.2
90	2.7
120	3.4
150	4.0
180	4.0

**CC(=S)c1ccccc1**

C1-C2-C4-C5 angle (degrees)	relative energy (kcal/mol)
-150	0.6
-120	2.5
-90	4.4
-60	2.5
-30	0.6
0	0.0
30	0.6
60	2.5
90	4.4
120	2.5
150	0.6
180	0.0